Computed geometry and vibrations (gas phase, Å, at the energy minimum)

**CN(c1nn[nH]n1)[C@@H]1[C@@H](CCO)CNC[C@@H]2CCCC[C@@H]21, C14H26N6O**

47
C14H26N6O
C 0.85 1.32 -2.34
N 1.31 0.53 -1.21
C 2.50 0.89 -0.68
N 3.03 0.36 0.46
N 4.21 0.92 0.61
N 4.35 1.74 -0.40
N 3.32 1.79 -1.24
C 0.39 -0.22 -0.34
C -0.47 -1.18 -1.17
C 0.36 -1.96 -2.19
C 1.53 -2.74 -1.61
O 2.14 -3.43 -2.69
C -1.25 -2.13 -0.26
N -2.26 -1.46 0.53
C -1.84 -1.08 1.87
C -0.76 0.03 1.95
C -1.20 1.10 2.95
C -2.33 1.96 2.40
C -1.94 2.61 1.07
C -1.50 1.55 0.06
C -0.36 0.72 0.64
H -0.09 0.91 -2.69
H 1.58 1.26 -3.14
H 0.71 2.37 -2.08
H 5.17 2.31 -0.51
H 1.04 -0.83 0.28
H -1.23 -0.61 -1.72
H -0.29 -2.67 -2.71
H 0.76 -1.29 -2.95
H 2.25 -2.05 -1.14
H 1.19 -3.44 -0.85
H 2.92 -3.88 -2.36
H -0.55 -2.69 0.38
H -1.74 -2.86 -0.91
H -3.07 -2.06 0.62
H -1.46 -1.95 2.42
H -2.73 -0.74 2.40
H 0.16 -0.43 2.34
H -0.34 1.75 3.18
H -1.50 0.63 3.89
H -3.22 1.34 2.24
H -2.61 2.72 3.13
H -1.12 3.31 1.25
H -2.78 3.19 0.67
H -2.34 0.90 -0.19
H -1.18 2.05 -0.86
H 0.42 1.43 0.95

Harmonic vibrations (cm^-1): 18, 30, 60, 64, 76, 93, 101, 149, 158, 181, 198, 206, 219, 246, 258, 269, 273, 306, 310, 344, 350, 381, 400, 410, 421, 454, 465, 512, 530, 541, 592, 655, 695, 712, 736, 773, 774, 784, 806, 842, 852, 858, 904, 919, 934, 940, 970, 972, 997, 1020, 1034, 1050, 1056, 1061, 1066, 1072, 1092, 1102, 1112, 1142, 1148, 1155, 1164, 1167, 1173, 1178, 1196, 1206, 1230, 1242, 1246, 1257, 1265, 1282, 1285, 1301, 1306, 1314, 1330, 1335, 1338, 1346, 1359, 1366, 1368, 1378, 1379, 1384, 1389, 1398, 1407, 1431, 1434, 1440, 1462, 1467, 1486, 1489, 1491, 1492, 1497, 1499, 1506, 1508, 1511, 1516, 1525, 1533, 1624, 2943, 2952, 2977, 3012, 3013, 3016, 3020, 3024, 3032, 3033, 3043, 3053, 3055, 3060, 3061, 3068, 3070, 3072, 3077, 3091, 3100, 3107, 3160, 3547, 3673, 3859
Zero-point energy: 1097.3 kJ/mol
Entropy at 298.15 K (vibrations below 60 cm^-1 counted as 60): 603.5 J/(mol K)
Rotational constants (GHz): 0.378, 0.264, 0.191

**CN(c1nn[nH]n1)[C@@H]1[C@@H](CCO)CNC[C@H]2CCCC[C@@H]21, C14H26N6O**

47
C14H26N6O
C 2.21 -0.45 -1.76
N 1.27 -1.02 -0.82
C 1.66 -2.14 -0.17
N 0.94 -2.74 0.82
N 1.63 -3.80 1.18
N 2.71 -3.80 0.43
N 2.80 -2.79 -0.44
C 0.04 -0.36 -0.39
C -0.73 0.23 -1.58
C -0.85 -0.80 -2.72
C -1.40 -2.17 -2.34
O -2.71 -2.13 -1.83
C -2.13 0.75 -1.16
N -2.67 0.04 0.00
C -2.21 0.51 1.33
C -0.94 1.34 1.29
C -0.65 1.97 2.65
C 0.53 2.93 2.55
C 1.76 2.25 1.97
C 1.46 1.55 0.65
C 0.30 0.57 0.82
H 1.82 0.49 -2.14
H 3.18 -0.26 -1.28
H 2.39 -1.13 -2.59
H 3.41 -4.51 0.51
H -0.59 -1.16 -0.00
H -0.19 1.10 -1.98
H 0.13 -0.96 -3.18
H -1.49 -0.37 -3.50
H -0.72 -2.66 -1.63
H -1.43 -2.79 -3.23
H -2.69 -1.63 -0.99
H -2.10 1.83 -1.01
H -2.81 0.57 -1.98
H -3.68 0.11 -0.03
H -2.99 1.12 1.80
H -2.05 -0.36 1.97
H -1.09 2.18 0.60
H -0.42 1.18 3.37
H -1.53 2.49 3.01
H 0.76 3.36 3.53
H 0.24 3.77 1.91
H 2.13 1.51 2.68
H 2.57 2.98 1.84
H 1.22 2.29 -0.12
H 2.36 1.02 0.32
H 0.58 -0.12 1.63

Harmonic vibrations (cm^-1): 28, 34, 61, 72, 79, 123, 135, 168, 174, 187, 198, 207, 221, 260, 272, 280, 305, 317, 333, 349, 384, 411, 419, 450, 471, 479, 510, 528, 538, 564, 615, 680, 711, 723, 747, 772, 783, 804, 828, 841, 863, 875, 882, 914, 929, 956, 968, 982, 989, 1006, 1024, 1049, 1061, 1067, 1077, 1081, 1101, 1114, 1120, 1130, 1139, 1154, 1160, 1165, 1172, 1178, 1192, 1203, 1219, 1240, 1249, 1254, 1263, 1279, 1291, 1301, 1307, 1316, 1328, 1335, 1345, 1354, 1368, 1376, 1380, 1385, 1388, 1391, 1394, 1406, 1414, 1424, 1430, 1439, 1462, 1480, 1481, 1484, 1490, 1493, 1496, 1497, 1507, 1509, 1520, 1522, 1525, 1529, 1634, 2984, 3003, 3003, 3009, 3015, 3017, 3019, 3022, 3023, 3026, 3034, 3039, 3047, 3067, 3073, 3077, 3079, 3082, 3086, 3090, 3096, 3101, 3162, 3544, 3596, 3673
Zero-point energy: 1101.0 kJ/mol
Entropy at 298.15 K (vibrations below 60 cm^-1 counted as 60): 587.6 J/(mol K)
Rotational constants (GHz): 0.367, 0.287, 0.208

**CN(c1nn[nH]n1)[C@@H]1[C@@H](CCO)CNC[C@H]2CCCC[C@H]21, C14H26N6O**

47
C14H26N6O
C 0.22 2.40 0.98
N 0.62 1.38 0.04
C 1.33 1.78 -1.04
N 1.73 0.95 -2.05
N 2.42 1.69 -2.88
N 2.43 2.90 -2.37
N 1.76 3.04 -1.22
C -0.08 0.09 0.01
C -1.60 0.34 -0.17
C -1.85 1.26 -1.36
C -3.30 1.67 -1.56
O -3.86 2.28 -0.39
C -2.45 -0.93 -0.35
N -2.26 -2.08 0.51
C -1.01 -2.78 0.29
C 0.24 -2.25 1.01
C 1.48 -2.70 0.23
C 2.78 -2.30 0.93
C 2.79 -0.80 1.17
C 1.57 -0.38 1.97
C 0.24 -0.74 1.28
H -0.20 1.92 1.86
H -0.52 3.09 0.56
H 1.09 2.99 1.28
H 2.90 3.66 -2.82
H 0.30 -0.42 -0.87
H -1.95 0.84 0.74
H -1.51 0.77 -2.28
H -1.26 2.17 -1.27
H -3.38 2.35 -2.41
H -3.94 0.81 -1.77
H -3.39 3.09 -0.23
H -3.50 -0.63 -0.25
H -2.32 -1.28 -1.38
H -2.41 -1.86 1.48
H -0.83 -2.77 -0.79
H -1.13 -3.83 0.56
H 0.29 -2.73 2.00
H 1.44 -3.78 0.09
H 1.47 -2.25 -0.77
H 2.85 -2.83 1.89
H 3.64 -2.61 0.33
H 3.70 -0.51 1.71
H 2.81 -0.28 0.21
H 1.61 0.68 2.19
H 1.58 -0.90 2.93
H -0.56 -0.54 2.00

Harmonic vibrations (cm^-1): 28, 34, 42, 68, 70, 98, 124, 142, 159, 195, 208, 217, 234, 252, 268, 278, 289, 295, 336, 352, 372, 383, 406, 440, 450, 468, 484, 512, 522, 535, 560, 571, 634, 702, 710, 758, 772, 792, 815, 822, 867, 875, 895, 903, 929, 948, 967, 984, 996, 1005, 1022, 1039, 1059, 1067, 1075, 1086, 1097, 1109, 1115, 1126, 1129, 1152, 1156, 1162, 1167, 1177, 1178, 1189, 1208, 1227, 1237, 1244, 1257, 1286, 1291, 1302, 1304, 1326, 1334, 1342, 1353, 1358, 1369, 1375, 1380, 1386, 1388, 1392, 1394, 1402, 1406, 1412, 1414, 1422, 1427, 1460, 1482, 1485, 1488, 1492, 1496, 1498, 1502, 1505, 1507, 1510, 1518, 1530, 1636, 2987, 2999, 3004, 3010, 3012, 3016, 3016, 3019, 3019, 3025, 3032, 3034, 3057, 3062, 3069, 3074, 3082, 3083, 3090, 3092, 3104, 3119, 3145, 3543, 3673, 3837
Zero-point energy: 1097.1 kJ/mol
Entropy at 298.15 K (vibrations below 60 cm^-1 counted as 60): 598.0 J/(mol K)
Rotational constants (GHz): 0.331, 0.318, 0.198

**CN(c1nn[nH]n1)c1ncccc1CCO, C9H12N6O**

28
C9H12N6O
C -1.79 -1.12 -1.58
N -0.78 -0.28 -0.95
C -0.86 1.06 -1.26
N -0.13 2.00 -0.60
N -0.40 3.14 -1.19
N -1.25 2.85 -2.15
N -1.59 1.57 -2.24
C -0.58 -0.53 0.45
N -1.64 -0.34 1.23
C -1.50 -0.54 2.54
C -0.30 -0.93 3.11
C 0.79 -1.13 2.28
C 0.67 -0.95 0.91
C 1.85 -1.17 -0.00
C 2.42 0.12 -0.61
O 2.57 1.14 0.35
H -1.78 -0.94 -2.65
H -2.79 -0.92 -1.19
H -1.53 -2.16 -1.39
H -1.63 3.56 -2.76
H -2.38 -0.38 3.14
H -0.23 -1.07 4.18
H 1.74 -1.43 2.69
H 1.58 -1.84 -0.82
H 2.63 -1.65 0.58
H 1.78 0.45 -1.43
H 3.40 -0.10 -1.02
H 1.74 1.62 0.38

Harmonic vibrations (cm^-1): 45, 67, 74, 82, 124, 140, 168, 188, 228, 244, 274, 310, 337, 415, 444, 490, 508, 538, 549, 556, 603, 626, 669, 717, 771, 787, 802, 818, 878, 892, 960, 973, 1000, 1016, 1038, 1063, 1085, 1102, 1121, 1142, 1156, 1172, 1183, 1186, 1206, 1226, 1256, 1269, 1279, 1296, 1321, 1373, 1382, 1408, 1442, 1450, 1472, 1486, 1492, 1494, 1508, 1514, 1518, 1597, 1627, 1637, 3039, 3041, 3051, 3086, 3104, 3123, 3156, 3179, 3188, 3212, 3669, 3733
Zero-point energy: 588.4 kJ/mol
Entropy at 298.15 K (vibrations below 60 cm^-1 counted as 60): 492.9 J/(mol K)
Rotational constants (GHz): 0.782, 0.476, 0.392